Vibrations, computed (gas phase, harmonic):

**CC(C)(C)[C@@H]1CO[C@@]23NCOC[C@@H]2CCCCC[C@@H]13, C16H29NO2**

Vibrational wavenumbers, cm⁻¹: 67, 79, 92, 129, 150, 154, 196, 208, 222, 241, 242, 261, 279, 296, 299, 306, 318, 331, 348, 374, 389, 401, 412, 430, 462, 493, 503, 517, 563, 606, 614, 646, 691, 726, 752, 791, 804, 847, 871, 882, 909, 927, 940, 948, 949, 959, 969, 978, 999, 1004, 1015, 1027, 1034, 1050, 1062, 1067, 1086, 1093, 1116, 1117, 1130, 1132, 1142, 1150, 1182, 1197, 1226, 1227, 1245, 1251, 1258, 1266, 1267, 1281, 1293, 1300, 1307, 1323, 1338, 1342, 1347, 1354, 1376, 1381, 1384, 1394, 1397, 1399, 1402, 1402, 1406, 1414, 1428, 1433, 1484, 1487, 1489, 1490, 1492, 1494, 1498, 1501, 1510, 1514, 1515, 1518, 1524, 1528, 1531, 2961, 2998, 3015, 3019, 3021, 3022, 3023, 3024, 3025, 3028, 3029, 3053, 3056, 3062, 3065, 3068, 3070, 3077, 3096, 3098, 3098, 3101, 3101, 3103, 3104, 3106, 3113, 3114, 3564
Zero-point energy: 276.5 kcal/mol
Entropy at 298.15 K (vibrations below 60 cm^-1 counted as 60): 547.8 J/(mol K)
Rotational constants (GHz): 0.554, 0.320, 0.238

**CC(C)(C)[C@@H]1CO[C@@]23NCOC[C@H]2CCCCC[C@@H]13, C16H29NO2**

Vibrational wavenumbers, cm⁻¹: 60, 69, 101, 110, 129, 166, 198, 207, 227, 233, 246, 264, 276, 277, 294, 301, 312, 338, 361, 365, 380, 389, 413, 426, 470, 493, 507, 519, 539, 582, 619, 668, 677, 726, 778, 798, 808, 840, 865, 891, 901, 949, 950, 958, 959, 966, 969, 976, 994, 1006, 1024, 1031, 1046, 1058, 1070, 1079, 1096, 1102, 1111, 1114, 1121, 1137, 1150, 1167, 1183, 1201, 1227, 1230, 1242, 1247, 1260, 1264, 1270, 1284, 1288, 1300, 1305, 1316, 1341, 1350, 1355, 1364, 1379, 1385, 1387, 1393, 1395, 1399, 1401, 1404, 1406, 1413, 1419, 1432, 1482, 1485, 1489, 1490, 1492, 1494, 1497, 1502, 1508, 1509, 1511, 1514, 1519, 1521, 1527, 2998, 3010, 3012, 3017, 3020, 3023, 3028, 3033, 3033, 3035, 3039, 3041, 3050, 3051, 3061, 3068, 3075, 3082, 3095, 3095, 3098, 3099, 3102, 3106, 3106, 3117, 3127, 3131, 3527
Zero-point energy: 276.6 kcal/mol
Entropy at 298.15 K (vibrations below 60 cm^-1 counted as 60): 551.8 J/(mol K)
Rotational constants (GHz): 0.535, 0.320, 0.236

**CC(C)(C)[C@@H]1CO[C@@]23NCOC[C@H]2CCCCC[C@H]13, C16H29NO2**

Vibrational wavenumbers, cm⁻¹: 64, 81, 111, 122, 133, 166, 185, 210, 231, 243, 249, 260, 271, 282, 289, 300, 310, 350, 362, 372, 389, 398, 426, 435, 473, 497, 504, 524, 542, 583, 631, 670, 689, 721, 755, 776, 799, 840, 848, 870, 906, 923, 945, 948, 952, 959, 967, 988, 995, 1012, 1015, 1029, 1040, 1056, 1065, 1072, 1082, 1101, 1107, 1119, 1134, 1136, 1163, 1177, 1179, 1206, 1227, 1234, 1247, 1258, 1258, 1272, 1278, 1286, 1292, 1294, 1320, 1326, 1341, 1355, 1367, 1372, 1383, 1385, 1390, 1393, 1398, 1401, 1406, 1407, 1413, 1417, 1428, 1436, 1474, 1481, 1484, 1489, 1493, 1499, 1499, 1502, 1507, 1509, 1512, 1515, 1518, 1519, 1529, 3008, 3014, 3018, 3020, 3024, 3025, 3028, 3033, 3036, 3043, 3044, 3048, 3058, 3060, 3066, 3067, 3077, 3080, 3092, 3095, 3099, 3100, 3109, 3112, 3115, 3134, 3136, 3138, 3517
Zero-point energy: 277.0 kcal/mol
Entropy at 298.15 K (vibrations below 60 cm^-1 counted as 60): 547.0 J/(mol K)
Rotational constants (GHz): 0.540, 0.330, 0.254

**CC(C)(C)[C@@H]1COC[C@@](NN)(C(=O)c2c[nH]cn2)C1, C13H22N4O2**

Vibrational wavenumbers, cm⁻¹: 25, 34, 51, 68, 104, 120, 139, 153, 184, 196, 228, 244, 251, 262, 273, 279, 316, 323, 338, 343, 367, 383, 407, 438, 445, 474, 496, 518, 562, 573, 582, 626, 654, 684, 775, 789, 817, 852, 860, 877, 894, 926, 946, 947, 950, 954, 958, 961, 977, 986, 1016, 1039, 1049, 1074, 1098, 1114, 1134, 1139, 1148, 1161, 1200, 1227, 1234, 1249, 1256, 1282, 1284, 1311, 1322, 1328, 1338, 1352, 1354, 1374, 1385, 1400, 1404, 1405, 1421, 1431, 1456, 1483, 1489, 1492, 1497, 1503, 1514, 1515, 1519, 1527, 1532, 1540, 1578, 1690, 1715, 2988, 2999, 3026, 3028, 3030, 3036, 3046, 3097, 3099, 3104, 3105, 3109, 3115, 3120, 3124, 3142, 3267, 3294, 3428, 3519, 3569, 3672
Zero-point energy: 223.2 kcal/mol
Entropy at 298.15 K (vibrations below 60 cm^-1 counted as 60): 578.1 J/(mol K)
Rotational constants (GHz): 0.760, 0.223, 0.216

**CC(C)(C)[C@@H]1COC[C@](NN)(C(=O)c2c[nH]cn2)C1, C13H22N4O2**

Vibrational wavenumbers, cm⁻¹: 22, 34, 44, 75, 97, 108, 120, 175, 190, 202, 219, 250, 255, 265, 272, 283, 300, 313, 321, 336, 342, 366, 399, 421, 445, 469, 499, 534, 554, 568, 594, 649, 680, 717, 763, 794, 815, 835, 843, 855, 883, 907, 945, 947, 950, 956, 958, 968, 974, 988, 1026, 1037, 1050, 1073, 1088, 1123, 1135, 1145, 1155, 1167, 1196, 1208, 1233, 1247, 1259, 1281, 1285, 1312, 1323, 1327, 1335, 1351, 1354, 1363, 1391, 1400, 1404, 1406, 1421, 1430, 1456, 1485, 1489, 1492, 1493, 1497, 1507, 1514, 1517, 1527, 1532, 1551, 1576, 1671, 1725, 2969, 3024, 3024, 3027, 3028, 3034, 3041, 3089, 3095, 3098, 3102, 3107, 3112, 3114, 3122, 3132, 3266, 3295, 3464, 3503, 3576, 3673
Zero-point energy: 222.9 kcal/mol
Entropy at 298.15 K (vibrations below 60 cm^-1 counted as 60): 580.5 J/(mol K)
Rotational constants (GHz): 0.614, 0.247, 0.213